Calculated bonds broken and formed (gas phase, 298.15 K, bond dissociation enthalpies in kJ/mol, from a machine-learned potential, ±3 kJ/mol):

NCc1cc(Cc2ccccc2)[nH]n1 + ammonia (N) -> aniline (Nc1ccccc1) + Cc1cc(CN)n[nH]1
Broken: C-C in NCc1cc(Cc2ccccc2)[nH]n1 379, N-H in ammonia (N) 449
Formed: C-N in aniline (Nc1ccccc1) 435, C-H in Cc1cc(CN)n[nH]1 375
ΔH = 828 - 810 = 18 kJ/mol